## Geometry, calculated (gas phase, Å, at the energy minimum)

21
C7H10O4
C -0.5695 -3.4975 1.6479
H -1.4762 -0.1466 -0.9526
C 0.0743 0.0596 1.7119
C -0.3559 -1.2233 1.1604
H -0.0600 -3.7853 0.7327
H 0.2950 0.0178 2.7678
H -1.6429 -3.5122 1.4790
O -0.1497 -2.1930 2.0627
O -0.8622 -1.4623 0.0797
C 0.5144 1.7985 -2.3690
O 0.1330 1.8211 -0.0342
C 0.2188 1.2947 1.1814
C 1.1920 2.9381 -2.2792
H 1.5347 3.4436 -3.1697
H -0.2997 -4.1584 2.4628
H 1.4073 3.3913 -1.3235
C -0.0064 1.0028 -1.2129
O -1.3213 0.6732 -1.4474
H 0.5994 0.1071 -1.0502
H 0.4823 2.0767 1.8828
H 0.2927 1.3541 -3.3303
SMILES: C=C[C@H](O)O/C=C\C(=O)OC

15
C5H7FO2
H -1.5029 -0.9787 0.3250
F 0.0592 0.9379 -3.7834
H -0.9750 1.0658 -2.0313
O -1.3356 -0.0605 0.0907
H 1.6189 -0.5718 -2.4767
H 0.0656 -0.6509 3.6770
C -0.3235 -0.3894 2.7046
H -1.3947 -0.2900 2.6007
C 0.8060 -0.1544 -1.9028
C 0.4936 -0.1846 1.6754
C 0.0199 0.1864 0.3018
C -0.0952 0.6365 -2.4775
O 0.8453 -0.5351 -0.5934
H 0.1515 1.2542 0.1049
H 1.5667 -0.2654 1.7850
SMILES: C=C[C@H](O)O/C=C/F